Calculated positions (Å) and forces (kcal/mol/Å, ±0.2), distorted molecules. Atoms in the order of the SMILES, hydrogens last

C[Si](C)(C)[C@H](O)C(=O)Cc1ccncc1

Energy above the relaxed shape: 5.7 kcal/mol

32
positions, forces
C -3.420 0.433 -0.346 0.0 -0.1 0.3
Si -2.190 -0.800 0.312 0.0 0.0 -0.1
C -2.851 -1.715 1.790 -0.2 0.5 0.0
C -1.704 -2.014 -1.026 -0.3 0.0 0.2
C -0.684 0.203 0.957 -0.2 1.7 2.1
O -1.191 0.979 2.030 -0.5 0.5 1.2
C -0.076 1.079 -0.083 -1.5 -17.7 -4.6
O -0.274 2.280 -0.065 6.3 -5.2 -5.3
C 0.801 0.359 -1.135 26.0 137.1 4.9
C 2.261 0.617 -0.720 -12.2 -17.4 -3.5
C 2.838 1.882 -0.639 -6.0 0.2 -1.6
C 4.163 1.991 -0.242 -0.5 -1.9 0.1
N 4.937 0.948 0.076 0.2 0.4 0.0
C 4.374 -0.258 -0.002 0.7 -0.9 0.2
C 3.056 -0.474 -0.389 3.3 0.8 1.3
H -4.313 -0.075 -0.710 -0.2 0.0 0.0
H -3.004 1.013 -1.170 0.1 0.1 -0.2
H -3.721 1.130 0.436 0.1 -0.1 -0.1
H -3.044 -1.021 2.607 0.0 -0.2 -0.2
H -2.143 -2.466 2.141 0.3 -0.2 0.1
H -3.783 -2.225 1.541 0.0 0.0 0.0
H -0.866 -2.645 -0.722 0.1 -0.2 0.2
H -2.547 -2.675 -1.234 0.2 0.1 -0.1
H -1.439 -1.520 -1.960 0.1 0.2 -0.4
H 0.091 -0.486 1.320 -0.2 0.1 0.0
H -1.076 1.899 1.747 -0.2 -0.5 0.2
H 0.593 -0.616 -1.233 -16.2 -79.8 -7.2
H 0.633 0.945 -2.076 0.4 -18.6 12.7
H 2.260 2.766 -0.871 0.1 0.4 -0.1
H 4.630 2.965 -0.173 0.0 0.4 -0.1
H 5.009 -1.097 0.258 0.0 0.1 0.0
H 2.663 -1.481 -0.431 0.3 0.1 0.0

C=C[C@H](S/C=C/CC(=O)O)C(F)(F)F

Energy above the relaxed shape: 60.7 kcal/mol

23
positions, forces
C -0.521 2.124 2.111 -7.7 229.3 -73.5
C -0.170 0.998 2.315 -148.8 -261.4 164.5
C 0.772 0.006 2.124 82.8 -15.0 -43.3
S 0.296 -1.349 0.989 -4.4 4.6 2.2
C -0.066 -0.376 -0.422 0.0 -0.2 -0.8
C 0.221 -0.788 -1.658 0.0 0.6 0.5
C -0.190 -0.024 -2.874 -0.2 0.2 -0.1
C -0.992 -0.861 -3.839 -0.2 0.1 -0.7
O -1.179 -2.045 -3.759 0.1 0.1 0.1
O -1.474 -0.108 -4.849 -0.1 -0.6 0.4
C 1.404 -0.613 3.358 -5.5 3.2 8.9
F 1.771 0.342 4.218 0.0 0.2 -0.6
F 0.558 -1.425 3.998 1.7 0.9 -1.9
F 2.494 -1.319 3.058 -4.1 2.1 -2.1
H 0.264 2.621 1.556 -1.5 29.2 -9.9
H -1.398 2.703 2.363 1.4 -11.1 3.9
H -1.199 0.355 3.029 59.8 34.2 -40.2
H 1.550 0.602 1.646 26.1 -15.4 -7.4
H -0.614 0.544 -0.243 0.1 -0.9 -0.4
H 0.756 -1.716 -1.813 0.1 -0.1 0.0
H -0.774 0.860 -2.617 0.2 -0.1 0.0
H 0.684 0.331 -3.427 -0.1 -0.2 0.1
H -1.956 -0.711 -5.430 0.2 0.3 0.2

C=C/C=C(/C(=O)C(F)(F)F)[S@](C)=O

Energy above the relaxed shape: 11.4 kcal/mol

20
positions, forces
C 1.769 -2.190 1.644 36.7 -35.2 131.7
C 1.305 -1.631 0.594 -30.5 38.5 -75.7
C 0.666 -0.332 0.689 -19.3 4.4 -89.7
C 0.071 0.414 -0.340 35.9 -53.0 22.9
C -0.522 1.693 -0.152 -21.3 61.0 1.7
O -1.103 2.350 -1.016 14.8 -25.6 12.8
C -0.422 2.393 1.246 0.2 -5.6 -4.7
F -1.022 1.621 2.163 -7.7 9.4 1.9
F 0.855 2.506 1.647 -7.8 9.7 -5.6
F -1.001 3.600 1.207 13.8 -23.8 7.4
S 0.126 -0.024 -2.090 -5.4 -23.5 -3.7
C -1.626 -0.492 -2.170 0.3 2.6 4.8
O 0.857 -1.314 -2.301 -6.3 18.8 6.7
H 1.657 -1.690 2.673 4.4 -16.7 -37.1
H 2.278 -3.167 1.694 -8.8 15.1 -8.2
H 1.407 -2.116 -0.358 -3.3 2.5 -8.6
H 0.673 0.104 1.615 -1.2 21.1 53.0
H -1.778 -0.836 -3.178 -1.6 -2.6 -9.3
H -1.804 -1.312 -1.473 3.6 2.3 -0.6
H -2.274 0.357 -1.960 3.2 0.5 0.1

CO/C=C/[C@H](C=O)CCO

Energy above the relaxed shape: 240.0 kcal/mol

22
positions, forces
C 2.488 -1.865 1.290 -81.9 50.5 370.4
O 2.126 -0.427 1.888 -48.7 22.5 -38.1
C 0.841 0.208 1.467 122.1 -143.6 -1.7
C 0.099 -0.416 0.619 -84.7 -55.8 -74.9
C -1.206 0.146 0.077 48.3 110.6 -32.7
C -2.466 -0.626 0.399 361.2 203.4 350.5
O -3.236 -1.123 -0.098 -370.0 -225.6 -308.9
C -1.091 0.426 -1.639 -170.0 132.8 179.0
C -0.128 1.398 -1.972 168.7 26.8 75.6
O -0.031 2.657 -1.185 -374.6 -523.3 152.5
H 3.262 -1.857 2.160 -8.9 -29.0 -62.3
H 2.572 -1.823 0.392 39.8 5.6 -241.9
H 1.564 -2.415 1.725 40.0 3.5 -31.5
H 0.767 1.159 1.671 -8.1 107.8 42.1
H 0.278 -1.383 0.091 13.0 13.3 26.7
H -1.136 1.310 0.619 -28.9 -72.6 -36.4
H -2.532 -0.826 1.580 22.1 23.4 -12.5
H -1.052 -0.486 -1.917 17.5 -135.2 -70.9
H -2.311 0.836 -1.692 78.5 -24.1 -16.3
H -0.093 1.522 -2.988 8.3 21.4 -56.2
H 1.027 0.867 -1.569 -69.9 24.6 -39.6
H 0.364 3.259 -1.360 326.2 462.8 -172.9